Conformers of COC(=O)CC(=O)OCc1ccco1 (computed, gas phase, atoms numbered as in the SMILES, hydrogens last, ±0.4 kJ/mol)

{"conformer": "1", "shape": "C1-O2-C3-O4 -1°; O2-C3-C5-C6 171°; C3-C5-C6-O7 103°; C5-C6-O8-C9 178°; C6-O8-C9-C10 83°", "delta_e_kj_per_mol": 0.00}
{"conformer": "2", "shape": "C1-O2-C3-O4 -4°; O2-C3-C5-C6 -86°; C3-C5-C6-O7 6°; C5-C6-O8-C9 -179°; C6-O8-C9-C10 -179°", "delta_e_kj_per_mol": 2.57}
{"conformer": "3", "shape": "C1-O2-C3-O4 4°; O2-C3-C5-C6 76°; C3-C5-C6-O7 12°; C5-C6-O8-C9 -177°; C6-O8-C9-C10 -178°", "delta_e_kj_per_mol": 2.78}
{"conformer": "4", "shape": "C1-O2-C3-O4 4°; O2-C3-C5-C6 63°; C3-C5-C6-O7 -148°; C5-C6-O8-C9 180°; C6-O8-C9-C10 177°", "delta_e_kj_per_mol": 3.10}